**Reaction energies (computed, gas phase, 298.15 K, machine-learned potential, ±2 kJ/mol)**

reaction	type	reaction enthalpy (kJ/mol)
C=Cc1ncc(C)cn1 + methane (C) ⇌ ethylene (C=C) + Cc1cnc(C)nc1	exchange of groups with methane	27
C=Cc1ncc(C)cn1 + 1,3-butadiene (C=CC=C) ⇌ Cc1cnc(C2CC=CCC2)nc1	Diels-Alder reaction with 1,3-butadiene	-158
C=Cc1ncc(C)cn1 + hydrogen ([H][H]) ⇌ CCc1ncc(C)cn1	hydrogenation of the C=C bond	-119
C=Cc1ncc(C)cn1 + bromine (BrBr) ⇌ Cc1cnc(C(Br)CBr)nc1	addition of bromine to the C=C bond	-111
C=Cc1ncc(C)cn1 + nitric acid (O[N+](=O)[O-]) ⇌ C=Cc1ncc(C)c([N+](=O)[O-])n1 + water (O)	nitration of the aromatic ring with nitric acid	-112
C=Cc1ncc(C)cn1 + hydrogen bromide (Br) ⇌ Cc1cnc(CCBr)nc1	addition of hydrogen bromide to the C=C bond	-64
C=Cc1ncc(C)cn1 + chlorine (ClCl) ⇌ C=Cc1ncc(CCl)cn1 + hydrogen chloride (Cl)	chlorination of a saturated carbon	-109
C=Cc1ncc(C)cn1 + hydrogen chloride (Cl) ⇌ Cc1cnc(C(C)Cl)nc1	addition of hydrogen chloride to the C=C bond	-56
O=C(CF)CC(F)(F)F + chlorine (ClCl) ⇌ O=C(CC(F)(F)F)C(F)Cl + hydrogen chloride (Cl)	chlorination of a saturated carbon	-116
O=C(CF)CC(F)(F)F + methylamine (CN) ⇌ CN=C(CF)CC(F)(F)F + water (O)	imine formation with methylamine	-12
O=C(CF)CC(F)(F)F + hydroxylamine (NO) ⇌ ON=C(CF)CC(F)(F)F + water (O)	oxime formation	-55
O=C(CF)CC(F)(F)F + water (O) ⇌ OC(O)(CF)CC(F)(F)F	hydration of the carbonyl group	-34
O=C(CF)CC(F)(F)F + chlorine (ClCl) ⇌ O=C(CF)C(Cl)C(F)(F)F + hydrogen chloride (Cl)	chlorination of a saturated carbon	-88
O=C(CF)CC(F)(F)F + methane (C) ⇌ CC(=O)CC(F)(F)F + fluoromethane (CF)	exchange of groups with methane	6
O=C(CF)CC(F)(F)F + methane (C) ⇌ CC(=O)CF + CC(F)(F)F	exchange of groups with methane	-15
O=C(CF)CC(F)(F)F + hydrogen cyanide (C#N) ⇌ N#CC(O)(CF)CC(F)(F)F	addition of hydrogen cyanide to the carbonyl group	-46
C#CC=CCCN + hydrogen ([H][H]) ⇌ C=CC=CCCN	hydrogenation of the C#C bond to C=C	-175
C#CC=CCCN + methane (C) ⇌ vinylacetylene (C#CC=C) + CCCN	exchange of groups with methane	28
C#CC=CCCN + methane (C) ⇌ C#CC=CC + ethylamine (CCN)	exchange of groups with methane	13
C#CC=CCCN + 1,3-butadiene (C=CC=C) ⇌ C#CC1CC=CCC1CCN	Diels-Alder reaction with 1,3-butadiene	-152
C#CC=CCCN + chlorine (ClCl) ⇌ C#CC=CC(Cl)CN + hydrogen chloride (Cl)	chlorination of a saturated carbon	-125
C#CC=CCCN + hydrogen chloride (Cl) ⇌ C#CC(Cl)CCCN	addition of hydrogen chloride to the C=C bond	-37
C#CC=CCCN + hydrogen chloride (Cl) ⇌ C#CCC(Cl)CCN	addition of hydrogen chloride to the C=C bond	-55
C#CC=CCCN + water (O) ⇌ C#CC(O)CCCN	addition of water to the C=C bond	-35
ClCCOC1CN1 + methane (C) ⇌ chloroethane (CCCl) + COC1CN1	exchange of groups with methane	18
ClCCOC1CN1 + water (O) ⇌ OCCOC1CN1 + hydrogen chloride (Cl)	exchange of chlorine for hydroxyl	11
ClCCOC1CN1 + chlorine (ClCl) ⇌ ClCCOC1(Cl)CN1 + hydrogen chloride (Cl)	chlorination of a saturated carbon	-131
ClCCOC1CN1 + chlorine (ClCl) ⇌ ClCC(Cl)OC1CN1 + hydrogen chloride (Cl)	chlorination of a saturated carbon	-134
ClCCOC1CN1 + methane (C) ⇌ CCOC1CN1 + chloromethane (CCl)	exchange of groups with methane	14
ClCCOC1CN1 ⇌ C=COC1CN1 + hydrogen chloride (Cl)	loss of hydrogen chloride	47
O=C(OCF)C(O)CO ⇌ O=C(CO)C(=O)OCF + hydrogen ([H][H])	loss of hydrogen from the alcohol	100
O=C(OCF)C(O)CO ⇌ C=C(O)C(=O)OCF + water (O)	loss of water	20
O=C(OCF)C(O)CO + chlorine (ClCl) ⇌ O=C(OCF)C(O)C(O)Cl + hydrogen chloride (Cl)	chlorination of a saturated carbon	-130
O=C(OCF)C(O)CO + methane (C) ⇌ CC(O)C(=O)OCF + methanol (CO)	exchange of groups with methane	30
O=C(OCF)C(O)CO ⇌ O=CC(O)C(=O)OCF + hydrogen ([H][H])	loss of hydrogen from the alcohol	96
O=C(OCF)C(O)CO ⇌ O=C(C=CO)OCF + water (O)	loss of water	-6
O=C(OCF)C(O)CO + chlorine (ClCl) ⇌ O=C(OCF)C(O)(Cl)CO + hydrogen chloride (Cl)	chlorination of a saturated carbon	-127
O=C(OCF)C(O)CO + water (O) ⇌ O=C(O)C(O)CO + OCF	hydrolysis of the C(=O)-O bond	-1
C=CCC(=O)COO + hydrogen ([H][H]) ⇌ C=CCC(=O)CO + water (O)	reduction of the hydroperoxide with hydrogen	-324
C=CCC(=O)COO + hydroxylamine (NO) ⇌ C=CCC(COO)=NO + water (O)	oxime formation	-44
C=CCC(=O)COO + methane (C) ⇌ 1-butene (C=CCC) + O=CCOO	exchange of groups with methane	41
C=CCC(=O)COO + dimethyl sulfide (CSC) ⇌ C=CCC(=O)CO + dimethyl sulfoxide (CS(C)=O)	oxidation of dimethyl sulfide by the hydroperoxide	-197
C=CCC(=O)COO + methylamine (CN) ⇌ C=CCC(COO)=NC + water (O)	imine formation with methylamine	-11
C=CCC(=O)COO + hydrogen chloride (Cl) ⇌ CC(Cl)CC(=O)COO	addition of hydrogen chloride to the C=C bond	-75
C=CCC(=O)COO + hydrogen bromide (Br) ⇌ O=C(CCCBr)COO	addition of hydrogen bromide to the C=C bond	-78
C=CCC(=O)COO + bromine (BrBr) ⇌ O=C(COO)CC(Br)CBr	addition of bromine to the C=C bond	-124
CCC=NCC=O + hydroxylamine (NO) ⇌ CCC=NCC=NO + water (O)	oxime formation	-56
CCC=NCC=O + chlorine (ClCl) ⇌ O=CCN=CCCCl + hydrogen chloride (Cl)	chlorination of a saturated carbon	-118
CCC=NCC=O + methane (C) ⇌ ethane (CC) + CC=NCC=O	exchange of groups with methane	11
CCC=NCC=O + methylamine (CN) ⇌ CCC=NCC=NC + water (O)	imine formation with methylamine	-22
CCC=NCC=O + hydrogen ([H][H]) ⇌ CCCNCC=O	hydrogenation of the C=N bond	-86
CCC=NCC=O + chlorine (ClCl) ⇌ CC(Cl)C=NCC=O + hydrogen chloride (Cl)	chlorination of a saturated carbon	-122
CCC=NCC=O + hydrogen ([H][H]) ⇌ CCC=NCCO	hydrogenation of the C=O bond	-83
CCC=NCC=O + methane (C) ⇌ acetaldehyde (CC=O) + CCC=NC	exchange of groups with methane	11
C=COC(=O)CF + hydrogen chloride (Cl) ⇌ O=C(CF)OCCCl	addition of hydrogen chloride to the C=C bond	-58
C=COC(=O)CF + 1,3-butadiene (C=CC=C) ⇌ O=C(CF)OC1CC=CCC1	Diels-Alder reaction with 1,3-butadiene	-177
C=COC(=O)CF + chlorine (ClCl) ⇌ C=COC(=O)C(F)Cl + hydrogen chloride (Cl)	chlorination of a saturated carbon	-111
C=COC(=O)CF + water (O) ⇌ O=C(CF)OCCO	addition of water to the C=C bond	-39
C=COC(=O)CF + methane (C) ⇌ C=COC=O + CCF	exchange of groups with methane	15
C=COC(=O)CF + methane (C) ⇌ vinyl acetate (C=COC(C)=O) + fluoromethane (CF)	exchange of groups with methane	-1
C=COC(=O)CF + water (O) ⇌ vinyl alcohol (C=CO) + O=C(O)CF	hydrolysis of the C(=O)-O bond	0
C=COC(=O)CF + water (O) ⇌ CC(O)OC(=O)CF	addition of water to the C=C bond	-87
C#CCCCSC + chlorine (ClCl) ⇌ C#CCCC(Cl)SC + hydrogen chloride (Cl)	chlorination of a saturated carbon	-127
C#CCCCSC + hydrogen ([H][H]) ⇌ C=CCCCSC	hydrogenation of the C#C bond to C=C	-165
C#CCCCSC + hydrogen peroxide (OO) ⇌ C#CCCCS(C)=O + water (O)	oxidation of the sulfur atom with hydrogen peroxide	-221
C#CCCCSC + methane (C) ⇌ propyne (C#CC) + CCCSC	exchange of groups with methane	11
C#CCCCSC + methane (C) ⇌ C#CCCC + dimethyl sulfide (CSC)	exchange of groups with methane	15
C#CCCCSC + chlorine (ClCl) ⇌ C#CCCCSCCl + hydrogen chloride (Cl)	chlorination of a saturated carbon	-116
Nc1ccc(CO)[nH]1 ⇌ Nc1ccc(C=O)[nH]1 + hydrogen ([H][H])	loss of hydrogen from the alcohol	39
Nc1ccc(CO)[nH]1 + nitric acid (O[N+](=O)[O-]) ⇌ Nc1[nH]c(CO)cc1[N+](=O)[O-] + water (O)	nitration of the aromatic ring with nitric acid	-152
Nc1ccc(CO)[nH]1 + chlorine (ClCl) ⇌ Nc1ccc(C(O)Cl)[nH]1 + hydrogen chloride (Cl)	chlorination of a saturated carbon	-137
Nc1ccc(CO)[nH]1 + chlorine (ClCl) ⇌ Nc1[nH]c(CO)cc1Cl + hydrogen chloride (Cl)	chlorination of the aromatic ring	-119
Nc1ccc(CO)[nH]1 + chlorine (ClCl) ⇌ Nc1cc(Cl)c(CO)[nH]1 + hydrogen chloride (Cl)	chlorination of the aromatic ring	-117
Nc1ccc(CO)[nH]1 + methane (C) ⇌ methanol (CO) + Cc1ccc(N)[nH]1	exchange of groups with methane	26
Nc1ccc(CO)[nH]1 + nitric acid (O[N+](=O)[O-]) ⇌ Nc1cc([N+](=O)[O-])c(CO)[nH]1 + water (O)	nitration of the aromatic ring with nitric acid	-137
C#CCC(C)CCO + methane (C) ⇌ propyne (C#CC) + CC(C)CCO	exchange of groups with methane	14
C#CCC(C)CCO ⇌ C#CCC(C)CC=O + hydrogen ([H][H])	loss of hydrogen from the alcohol	67
C#CCC(C)CCO + hydrogen ([H][H]) ⇌ C=CCC(C)CCO	hydrogenation of the C#C bond to C=C	-163
C#CCC(C)CCO ⇌ C#CCC(C)C=C + water (O)	loss of water	37
C#CCC(C)CCO + chlorine (ClCl) ⇌ C#CCC(CCl)CCO + hydrogen chloride (Cl)	chlorination of a saturated carbon	-121
C#CCC(C)CCO + chlorine (ClCl) ⇌ C#CCC(C)C(Cl)CO + hydrogen chloride (Cl)	chlorination of a saturated carbon	-133
CN(C=O)CF + water (O) ⇌ CNCF + formic acid (O=CO)	hydrolysis of the C(=O)-N bond	21
CN(C=O)CF + hydrogen peroxide (OO) ⇌ CN(CF)C(=O)O + water (O)	oxidation of the C(=O)-H group with hydrogen peroxide	-343
CN(C=O)CF + chlorine (ClCl) ⇌ CN(C=O)C(F)Cl + hydrogen chloride (Cl)	chlorination of a saturated carbon	-120
CN(C=O)CF + chlorine (ClCl) ⇌ O=CN(CF)CCl + hydrogen chloride (Cl)	chlorination of a saturated carbon	-119